Calculated conformers (gas phase, atoms numbered as in the SMILES, hydrogens last, ±0.4 kJ/mol)

COc1scc2nccc(C(F)(F)F)c12

conformer	shape	energy above the lowest (kJ/mol)
1	C1-O2-C3-S4 1°; C9-C10-C11-F12 0°	0.00
2	C1-O2-C3-S4 -70°; C9-C10-C11-F12 121°	2.92

COc1scnc1[N+](=O)[O-]

conformer	shape	energy above the lowest (kJ/mol)
1	C1-O2-C3-S4 1°; N6-C7-N8-O9 -1°	0.00
2	C1-O2-C3-S4 97°; N6-C7-N8-O9 -159°	1.17

COc1snc(O)c1/C(=N/[C@@H](N)Sc1nnns1)C(F)(F)F

conformer	shape	energy above the lowest (kJ/mol)
1	C1-O2-C3-S4 1°; N5-C6-O7-H26 177°; C6-C8-C9-N10 6°; C9-N10-C11-N12 88°; N10-C11-N12-H28 -179°; hydrogen bond O7-H···N10 1.75 Å	0.00
2	C1-O2-C3-S4 -1°; N5-C6-O7-H26 178°; C6-C8-C9-N10 1°; C9-N10-C11-N12 115°; N10-C11-N12-H28 52°; hydrogen bond O7-H···N10 1.72 Å	3.16
3	C1-O2-C3-S4 -5°; N5-C6-O7-H26 1°; C6-C8-C9-N10 -48°; C9-N10-C11-N12 132°; N10-C11-N12-H28 179°	8.92

COc1snc(O)c1/C(=N\[C@@H](N)Sc1nnns1)C(F)(F)F

conformer	shape	energy above the lowest (kJ/mol)
1	C1-O2-C3-S4 8°; N5-C6-O7-H26 3°; C6-C8-C9-N10 -54°; C9-N10-C11-N12 119°; N10-C11-N12-H28 38°	0.00
2	C1-O2-C3-S4 -7°; N5-C6-O7-H26 -153°; C6-C8-C9-N10 -59°; C9-N10-C11-N12 98°; N10-C11-N12-H28 56°; hydrogen bond O7-H···N12 1.79 Å; hydrogen bond N12-H···N15 2.28 Å	1.54
3	C1-O2-C3-S4 -4°; N5-C6-O7-H26 -2°; C6-C8-C9-N10 121°; C9-N10-C11-N12 168°; N10-C11-N12-H28 175°	5.05
4	C1-O2-C3-S4 4°; N5-C6-O7-H26 8°; C6-C8-C9-N10 125°; C9-N10-C11-N12 120°; N10-C11-N12-H28 39°	9.61
5	C1-O2-C3-S4 -160°; N5-C6-O7-H26 -1°; C6-C8-C9-N10 81°; C9-N10-C11-N12 108°; N10-C11-N12-H28 59°	11.08